## Bond dissociation enthalpies of CC(C)(C)COS(C)(=O)=O, computed (gas phase, 298.15 K, ±0.5 kcal/mol)

| bond | radicals formed | bond dissociation enthalpy (kcal/mol) |
| --- | --- | --- |
| C-H | [CH2]S(=O)(=O)OCC(C)(C)C + hydrogen atom ([H]) | 104.6 |
| C-H | [CH2]C(C)(C)COS(C)(=O)=O + hydrogen atom ([H]) | 102.6 |
| C-H | CC(C)(C)[CH]OS(C)(=O)=O + hydrogen atom ([H]) | 99.7 |
| C-O | [CH2]C(C)(C)C + CS([O])(=O)=O | 89.7 |
| C-C | tert-butyl radical (C[C](C)C) + [CH2]OS(C)(=O)=O | 88.9 |
| C-C | methyl radical ([CH3]) + C[C](C)COS(C)(=O)=O | 87.9 |
| O-S | CC(C)(C)C[O] + C[S](=O)=O | 81.1 |
| C-S | CC(C)(C)CO[S](=O)=O + methyl radical ([CH3]) | 78.2 |